Geometry, computed (isolated molecules, Å, at the energy minimum)

27
C10H12FNO3
C -0.448 -2.185 0.375
H -3.157 2.698 -2.306
H -2.470 -0.892 1.623
C -2.275 -0.488 0.638
H -1.050 -2.865 0.972
F 3.188 2.036 1.818
O 2.455 -0.778 1.708
C -1.786 0.557 -1.880
O 0.567 -1.733 1.307
H -3.997 2.734 -0.871
H 4.424 1.558 0.306
C 1.660 -1.240 0.740
C -2.791 1.117 -1.090
H 4.341 -0.220 2.108
C -1.033 -0.510 -1.410
H 2.690 1.264 0.029
H -3.812 0.998 0.797
C -3.029 0.580 0.179
C -1.267 -1.049 -0.147
C 3.497 1.203 0.756
H -0.245 -0.923 -2.024
H -1.597 0.960 -2.867
O 1.909 -1.218 -0.440
H 0.036 -2.730 -0.431
H 4.096 -0.818 0.445
N -3.587 2.150 -1.580
C 3.682 -0.206 1.245
SMILES: Nc1ccc(COC(=O)OCCF)cc1

25
C8H14FNO
H 0.117 0.129 -3.401
C 0.140 -0.401 -2.448
C 1.090 0.717 2.247
H -1.773 -0.108 0.259
N 0.552 1.004 1.031
C -1.138 -1.846 -0.844
H 1.360 1.109 -1.491
C 0.358 -0.027 0.034
C -0.935 -0.809 0.255
H 0.323 1.632 4.000
C 1.078 1.847 3.246
H -2.067 -2.390 -0.677
O 1.548 -0.381 2.513
H 0.861 2.811 2.792
H -1.999 -0.491 -2.273
H -0.886 -1.277 1.237
C -1.152 -1.177 -2.214
F -0.577 1.602 -1.395
H -1.283 -1.917 -3.003
H 0.987 -1.091 -2.481
H 0.070 1.876 0.900
H 2.044 1.883 3.741
H -0.328 -2.580 -0.804
C 0.408 0.599 -1.345
H 1.203 -0.713 0.122
SMILES: CC(=O)N[C@H]1CCCC[C@H]1F

25
C8H14FNO
H 2.251 1.303 1.750
H -0.308 1.537 1.254
H 0.520 0.481 3.321
C 1.183 0.069 -0.515
C 2.256 -0.412 0.454
H -0.315 -1.306 0.175
H 2.197 -1.500 0.548
H -2.009 0.772 -0.439
H -2.402 0.736 -3.568
H -3.444 0.616 -2.145
H 2.815 -0.162 2.531
C -0.365 0.451 1.381
H 1.275 1.148 -0.670
C -1.534 -0.420 -2.013
H -3.234 -0.779 -3.229
C 0.673 -0.026 2.369
F -1.644 0.186 1.881
C -2.740 0.074 -2.773
N -1.263 0.239 -0.851
C 2.078 0.225 1.828
H 3.245 -0.184 0.057
O -0.825 -1.318 -2.432
H 0.520 -1.094 2.535
H 1.279 -0.414 -1.485
C -0.211 -0.225 0.036
SMILES: CC(=O)N[C@H]1CCCC[C@@H]1F

13
C4H5NO3
N -2.108 -0.086 0.989
C 1.470 -0.609 -0.304
H 0.423 0.584 1.284
H 0.716 0.823 -1.792
H 1.840 1.559 -0.545
O -1.723 0.215 2.110
C -1.014 -0.243 -0.119
O -3.251 -0.288 0.645
C 0.320 0.188 0.291
H 2.321 -0.754 0.342
O -1.369 -0.689 -1.158
C 1.187 0.748 -0.824
H 1.187 -1.448 -0.920
SMILES: O=C(C1CC1)[N+](=O)[O-]

16
C5H9NO
C -0.046 -0.587 1.700
H -0.235 1.768 0.335
H -0.393 -1.514 2.151
H 2.424 1.751 -1.748
C -1.691 -1.117 -0.089
H -2.183 -0.897 -1.026
C 1.042 0.749 -1.005
H -1.021 1.178 -1.117
C -0.743 -0.316 0.401
H -0.223 0.228 2.403
H 1.033 -0.654 1.554
H -2.001 -2.007 0.441
O 1.596 1.947 -1.293
N 1.647 -0.317 -1.318
C -0.302 0.913 -0.340
H 1.095 -1.126 -1.049
SMILES: C=C(C)CC(=N)O

41
C10H19F2N3O5S2
C 2.380 2.209 1.378
O -3.188 -3.086 -1.882
H 3.168 -0.212 0.323
H -0.700 -0.709 -3.651
H -2.571 -0.234 -2.156
H 3.777 1.372 3.507
F 1.707 -0.424 -2.371
H 2.825 2.263 0.381
H -0.885 0.878 0.837
H 3.661 -0.351 3.145
H 2.904 2.909 2.030
N -1.552 0.559 0.147
N 2.442 0.878 1.980
C 0.937 2.680 1.294
C -1.081 -1.506 -3.013
C -1.777 -0.899 -1.806
C 1.197 -1.411 -1.588
C -4.028 -1.348 -0.158
H -1.709 2.512 -0.326
S -2.661 -2.190 -0.889
H 4.566 0.717 2.056
H 2.115 -1.116 1.448
H -3.638 -0.630 0.555
C 0.404 -0.779 -0.443
H -0.451 0.738 -1.637
H -4.605 -2.129 0.333
C 2.276 -0.151 0.962
C 3.685 0.644 2.705
O -1.842 -2.708 0.170
H 0.133 -1.573 0.255
O 1.164 0.231 0.191
O 0.153 2.146 2.244
H -3.059 1.842 0.294
H 0.704 1.451 2.657
N -2.297 1.681 -0.351
O 0.521 3.473 0.495
H -1.770 -2.122 -3.586
C -0.832 -0.044 -0.964
F 2.268 -2.077 -1.073
H -4.617 -0.874 -0.937
S 0.276 -2.610 -2.556
SMILES: CN(CO[C@H]1[C@H](NN)[C@H](S(C)(=O)=O)CSC1(F)F)CC(=O)O